## Bond dissociation enthalpies of COC(=O)C1CC1OC, computed (isolated molecules, 298.15 K, some bonds left out, from a machine-learned potential, ±2 kJ/mol)

| bond | radicals formed | bond dissociation enthalpy (kJ/mol) |
| --- | --- | --- |
| C-H | COC(=O)C1[CH]C1OC + hydrogen atom, [H] | 464.9 |
| C-H | COC(=O)[C]1CC1OC + hydrogen atom, [H] | 457.5 |
| C-C | CO[C]=O + COC1[CH]C1 | 441.1 |
| C-H | CO[C]1CC1C(=O)OC + hydrogen atom, [H] | 438.6 |
| C-O | methoxy radical, C[O] + COC1CC1[C]=O | 419.5 |
| C-H | [CH2]OC(=O)C1CC1OC + hydrogen atom, [H] | 415.3 |
| C-H | [CH2]OC1CC1C(=O)OC + hydrogen atom, [H] | 407.1 |
| C-O | COC(=O)C1[CH]C1 + methoxy radical, C[O] | 398.7 |
| C-O | methyl radical, [CH3] + COC1CC1C([O])=O | 367.7 |